Isomers of C12H13NO3, computed (gas phase, 298.15 K, machine-learned potential, ±3 kJ/mol)

isomer: enthalpy above the lowest of these (kJ/mol)
Nc1ccc(C(=O)CCC(=O)[C@@H]2CO2)cc1: 90
NC(=O)C(=O)/C=C/[C@@H](O)Cc1ccccc1: 0